## Bond dissociation enthalpies (calculated, isolated molecules, 298.15 K, some bonds left out, machine-learned potential, ±2 kJ/mol)

### CC(=O)N1CCN([N+](=O)[O-])CC1

bond	radicals formed	bond dissociation enthalpy (kJ/mol)
C-C	[CH3] (methyl radical) + O=[C]N1CCN([N+](=O)[O-])CC1	364
C-N	C[C]=O (acetyl radical) + O=[N+]([O-])N1CC[N]CC1	378
C-H	[CH2]C(=O)N1CCN([N+](=O)[O-])CC1 + [H] (hydrogen atom)	415
C-H	CC(=O)N1[CH]CN([N+](=O)[O-])CC1 + [H] (hydrogen atom)	390
C-H	CC(=O)N1C[CH]N([N+](=O)[O-])CC1 + [H] (hydrogen atom)	396
N-N	CC(=O)N1CC[N]CC1 + O=[N+][O-]	198

### C=CC(C)Cl

bond	radicals formed	bond dissociation enthalpy (kJ/mol)
C-C	[CH]=C (vinyl radical) + C[CH]Cl	410
C-C	C=C[CH]Cl + [CH3] (methyl radical)	314
C-Cl	C=C[CH]C + [Cl] (chlorine atom)	293
C-H	[CH]=CC(C)Cl + [H] (hydrogen atom)	467
C-H	C=[C]C(C)Cl + [H] (hydrogen atom)	452
C-H	C=C[C](C)Cl + [H] (hydrogen atom)	345
C-H	[CH2]C(Cl)C=C + [H] (hydrogen atom)	425

### O=CC1CCC(C2CO2)C1=O

bond	radicals formed	bond dissociation enthalpy (kJ/mol)
C-C	[CH]=O (formyl radical) + O=C1[CH]CCC1C1CO1	311
C-C	O=CC1CC[CH]C1=O + [CH]1CO1	365
C-H	O=[C]C1CCC(C2CO2)C1=O + [H] (hydrogen atom)	381
C-H	O=C[C]1CCC(C2CO2)C1=O + [H] (hydrogen atom)	362
C-H	O=CC1[CH]CC(C2CO2)C1=O + [H] (hydrogen atom)	419
C-H	O=CC1C[CH]C(C2CO2)C1=O + [H] (hydrogen atom)	415
C-H	O=CC1CC[C](C2CO2)C1=O + [H] (hydrogen atom)	362
C-H	O=CC1CCC([C]2CO2)C1=O + [H] (hydrogen atom)	427
C-H	O=CC1CCC(C2[CH]O2)C1=O + [H] (hydrogen atom)	437

### COc1nc(Cl)c[nH]1

bond	radicals formed	bond dissociation enthalpy (kJ/mol)
C-O	[CH3] (methyl radical) + [O]c1nc(Cl)c[nH]1	231
C-O	C[O] (methoxy radical) + Clc1c[nH][c]n1	463
C-Cl	COc1n[c]c[nH]1 + [Cl] (chlorine atom)	420
C-H	[CH2]Oc1nc(Cl)c[nH]1 + [H] (hydrogen atom)	416
N-H	COC1=NC(Cl)=C[N]1 + [H] (hydrogen atom)	354

### CC(=O)NCCCCBr

bond	radicals formed	bond dissociation enthalpy (kJ/mol)
C-C	[CH3] (methyl radical) + O=[C]NCCCCBr	371
C-N	C[C]=O (acetyl radical) + [NH]CCCCBr	407
C-N	CC([NH])=O + [CH2]CCCBr	406
C-C	[CH2]NC(C)=O + [CH2]CCBr	355
C-C	[CH2]CNC(C)=O + [CH2]CBr	374
C-C	[CH2]CCNC(C)=O + [CH2]Br	382
C-Br	[CH2]CCCNC(C)=O + [Br] (bromine atom)	304
C-H	[CH2]C(=O)NCCCCBr + [H] (hydrogen atom)	416
N-H	CC(=O)[N]CCCCBr + [H] (hydrogen atom)	449
C-H	CC(=O)N[CH]CCCBr + [H] (hydrogen atom)	398
C-H	CC(=O)NC[CH]CCBr + [H] (hydrogen atom)	418
C-H	CC(=O)NCC[CH]CBr + [H] (hydrogen atom)	401
C-H	CC(=O)NCCC[CH]Br + [H] (hydrogen atom)	417

### C=CN(C)CC(N)=O

bond	radicals formed	bond dissociation enthalpy (kJ/mol)
C-N	[CH]=C (vinyl radical) + C[N]CC(N)=O	395
C-N	C=C[N]CC(N)=O + [CH3] (methyl radical)	286
C-N	C=C[N]C + [CH2]C(N)=O	283
C-C	[CH2]N(C)C=C + N[C]=O	329
C-N	C=CN(C)C[C]=O + [NH2] (amino radical)	416
C-H	[CH]=CN(C)CC(N)=O + [H] (hydrogen atom)	477
C-H	C=[C]N(C)CC(N)=O + [H] (hydrogen atom)	449
C-H	[CH2]N(C=C)CC(N)=O + [H] (hydrogen atom)	382
C-H	C=CN(C)[CH]C(N)=O + [H] (hydrogen atom)	367
N-H	C=CN(C)CC([NH])=O + [H] (hydrogen atom)	480

### Sc1ccc2cccc(Cc3ccccc3)c2c1

bond	radicals formed	bond dissociation enthalpy (kJ/mol)
C-S	[SH] (sulfanyl radical) + [c]1ccc2cccc(Cc3ccccc3)c2c1	369
C-C	Sc1ccc2ccc[c]c2c1 + [CH2]c1ccccc1 (benzyl radical)	384
C-C	[CH2]c1cccc2ccc(S)cc12 + [c]1ccccc1 (phenyl radical)	378
S-H	[S]c1ccc2cccc(Cc3ccccc3)c2c1 + [H] (hydrogen atom)	333
C-H	Sc1[c]cc2cccc(Cc3ccccc3)c2c1 + [H] (hydrogen atom)	473
C-H	Sc1c[c]c2cccc(Cc3ccccc3)c2c1 + [H] (hydrogen atom)	473
C-H	Sc1ccc2[c]ccc(Cc3ccccc3)c2c1 + [H] (hydrogen atom)	474
C-H	Sc1ccc2c[c]cc(Cc3ccccc3)c2c1 + [H] (hydrogen atom)	472
C-H	Sc1ccc2cc[c]c(Cc3ccccc3)c2c1 + [H] (hydrogen atom)	471
C-H	Sc1ccc2cccc([CH]c3ccccc3)c2c1 + [H] (hydrogen atom)	351
C-H	Sc1ccc2cccc(Cc3[c]cccc3)c2c1 + [H] (hydrogen atom)	470
C-H	Sc1ccc2cccc(Cc3c[c]ccc3)c2c1 + [H] (hydrogen atom)	471
C-H	Sc1ccc2cccc(Cc3cc[c]cc3)c2c1 + [H] (hydrogen atom)	472
C-H	Sc1[c]c2c(Cc3ccccc3)cccc2cc1 + [H] (hydrogen atom)	468

### CS(=O)(=O)c1ccc2nc(C(N)=O)[nH]c2c1

bond	radicals formed	bond dissociation enthalpy (kJ/mol)
C-S	[CH3] (methyl radical) + NC(=O)c1nc2ccc([S](=O)=O)cc2[nH]1	301
C-S	C[S](=O)=O + NC(=O)c1nc2cc[c]cc2[nH]1	350
C-C	CS(=O)(=O)c1ccc2n[c][nH]c2c1 + N[C]=O	460
C-N	CS(=O)(=O)c1ccc2nc([C]=O)[nH]c2c1 + [NH2] (amino radical)	449
C-H	[CH2]S(=O)(=O)c1ccc2nc(C(N)=O)[nH]c2c1 + [H] (hydrogen atom)	436
C-H	CS(=O)(=O)c1[c]cc2nc(C(N)=O)[nH]c2c1 + [H] (hydrogen atom)	480
C-H	CS(=O)(=O)c1c[c]c2nc(C(N)=O)[nH]c2c1 + [H] (hydrogen atom)	482
N-H	CS(=O)(=O)c1ccc2nc(C([NH])=O)[nH]c2c1 + [H] (hydrogen atom)	490
N-H	CS(=O)(=O)c1ccc2c(c1)[N]C(C(N)=O)=N2 + [H] (hydrogen atom)	456
C-H	CS(=O)(=O)c1[c]c2[nH]c(C(N)=O)nc2cc1 + [H] (hydrogen atom)	485